**Acidities (calculated, gas phase, 298.15 K, machine-learned potential, ±0.02 eV)**

N#CCC(=O)c1cccc(F)c1

| ion formed | atom | deprotonation enthalpy (eV) |
| --- | --- | --- |
| N#C[CH-]C(=O)c1cccc(F)c1 | C | 14.341 |

COC(=C=O)CS(C)(=O)=O

| ion formed | atom | deprotonation enthalpy (eV) |
| --- | --- | --- |
| COC(=C=O)[CH-]S(C)(=O)=O | C | 15.007 |

C=CCCO

| ion formed | atom | deprotonation enthalpy (eV) |
| --- | --- | --- |
| C=CCC[O-] | O | 16.265 |